# Geometry and vibrations of Brc1nccnc1OCOCc1cccc2ccccc12, C16H13BrN2O2 (computed, gas phase, Å, at the energy minimum)

34
Brc1nccnc1OCOCc1cccc2ccccc12 C16H13BrN2O2
C 0.72 2.99 0.54
H 0.72 -4.16 -0.98
N -0.36 -2.44 -1.32
C -2.53 0.18 0.99
C 0.29 -0.61 1.49
H 1.83 -1.98 2.01
H 3.67 -0.34 1.69
H -0.80 4.37 -0.01
C -1.62 2.42 0.43
C 2.36 1.25 1.15
H -0.49 -1.34 1.60
C 0.95 -0.60 -2.07
C -0.58 3.36 0.29
O -2.44 -1.04 0.27
O -1.38 -0.40 -1.72
N 2.07 -1.28 -2.02
Br 1.00 1.18 -2.68
C -1.37 1.13 0.82
C 1.02 1.66 0.93
H -3.46 0.70 0.72
H -2.61 -0.13 2.03
H 1.53 3.69 0.42
H -2.64 2.73 0.22
C -0.03 0.72 1.08
C -2.56 -0.92 -1.10
C 2.64 -0.04 1.53
C -0.29 -1.18 -1.68
H -2.75 -1.92 -1.49
C 1.99 -2.55 -1.61
C 1.60 -0.97 1.70
H -3.33 -0.21 -1.39
H 3.15 1.97 1.01
H 2.92 -3.11 -1.56
C 0.79 -3.13 -1.28

Harmonic vibrations (cm^-1): 24, 46, 49, 64, 69, 120, 142, 155, 179, 202, 234, 262, 290, 321, 329, 401, 422, 430, 466, 471, 476, 499, 522, 551, 556, 586, 606, 642, 662, 704, 721, 744, 784, 787, 804, 810, 856, 861, 871, 892, 918, 957, 970, 974, 988, 996, 999, 1010, 1039, 1072, 1073, 1094, 1109, 1148, 1162, 1178, 1182, 1190, 1206, 1233, 1251, 1259, 1292, 1300, 1330, 1356, 1378, 1401, 1407, 1416, 1431, 1457, 1476, 1483, 1495, 1498, 1509, 1553, 1575, 1609, 1629, 1642, 1673, 3021, 3063, 3093, 3153, 3168, 3176, 3179, 3185, 3190, 3201, 3202, 3211, 3212
Zero-point energy: 163.8 kcal/mol
Entropy at 298.15 K (vibrations below 60 cm^-1 counted as 60): 555.2 J/(mol K)
Rotational constants (GHz): 0.324, 0.291, 0.263